# Computed electron affinities of radicals (isolated molecules, 298.15 K, ±0.5 kcal/mol)

radical: anion, electron affinity (kcal/mol)
CP(C)[N]C(C(=O)O)C(F)(F)F: CP(C)[N-]C(C(=O)O)C(F)(F)F, 65.4
CP(C)N[C](C(=O)O)C(F)(F)F: CP(C)N[C-](C(=O)O)C(F)(F)F, 52.6
CP(C)N[C](C(=O)O)c1ccccc1: CP(C)N[C-](C(=O)O)c1ccccc1, 44.0
CP(C)N[C](C(N)=O)C(=O)O: CP(C)N[C-](C(N)=O)C(=O)O, 54.0
CP(C)N[C](Cc1ccccc1)C(=O)O: CP(C)N[C-](Cc1ccccc1)C(=O)O, 33.1